Vibrations (computed, gas phase, harmonic):

**C=C/C=C(/OC(C)=O)C(=O)c1ccc(C#N)cc1, C14H11NO3**

Harmonic vibrations (cm^-1): 25, 41, 57, 60, 84, 97, 103, 119, 138, 162, 180, 215, 247, 266, 299, 340, 358, 397, 408, 414, 503, 534, 549, 560, 582, 612, 626, 648, 669, 714, 730, 789, 795, 858, 871, 897, 933, 946, 957, 982, 997, 1018, 1027, 1029, 1044, 1071, 1127, 1162, 1197, 1217, 1219, 1251, 1263, 1315, 1322, 1336, 1363, 1410, 1434, 1461, 1478, 1486, 1542, 1607, 1637, 1657, 1685, 1735, 1817, 2281, 3064, 3140, 3150, 3163, 3186, 3196, 3205, 3211, 3214, 3218, 3249
Zero-point energy: 5.886 eV
Entropy at 298.15 K (vibrations below 60 cm^-1 counted as 60): 561.8 J/(mol K)
Rotational constants (GHz): 0.758, 0.243, 0.214

**C#CC[C@H]1C[C@@H]1O, C6H8O**

Harmonic vibrations (cm^-1): 79, 136, 231, 294, 312, 331, 386, 450, 609, 641, 656, 779, 810, 876, 937, 952, 1023, 1048, 1101, 1110, 1122, 1192, 1234, 1260, 1297, 1343, 1372, 1434, 1484, 1514, 2175, 3042, 3080, 3144, 3147, 3178, 3243, 3463, 3838
Zero-point energy: 3.368 eV
Entropy at 298.15 K (vibrations below 60 cm^-1 counted as 60): 352.6 J/(mol K)
Rotational constants (GHz): 5.520, 1.613, 1.513

**NN[C@]1(Br)CCN[C@H]2[C@@H](CCO)SC[C@H]21, C9H18BrN3OS**

Harmonic vibrations (cm^-1): 44, 51, 89, 96, 127, 134, 159, 165, 202, 225, 234, 258, 276, 298, 328, 344, 368, 386, 423, 458, 480, 507, 589, 641, 646, 690, 706, 741, 779, 797, 851, 871, 877, 911, 922, 926, 948, 968, 1007, 1031, 1058, 1071, 1087, 1106, 1125, 1132, 1153, 1172, 1181, 1203, 1232, 1247, 1253, 1265, 1276, 1295, 1307, 1316, 1331, 1346, 1356, 1372, 1386, 1390, 1402, 1414, 1419, 1471, 1483, 1492, 1497, 1507, 1516, 1528, 1676, 3021, 3031, 3031, 3045, 3051, 3068, 3069, 3084, 3094, 3100, 3101, 3118, 3144, 3425, 3482, 3552, 3577, 3843
Zero-point energy: 7.715 eV
Entropy at 298.15 K (vibrations below 60 cm^-1 counted as 60): 529.1 J/(mol K)
Rotational constants (GHz): 0.820, 0.222, 0.201

**NC/C=C/C=C=O, C5H7NO**

Harmonic vibrations (cm^-1): 60, 113, 138, 203, 265, 309, 418, 474, 509, 602, 645, 812, 854, 932, 979, 1027, 1094, 1138, 1159, 1182, 1258, 1316, 1331, 1403, 1445, 1512, 1655, 1706, 2180, 2988, 3056, 3154, 3161, 3206, 3504, 3594
Zero-point energy: 3.061 eV
Entropy at 298.15 K (vibrations below 60 cm^-1 counted as 60): 364.9 J/(mol K)
Rotational constants (GHz): 14.133, 0.854, 0.845